Computed electron affinities of radicals (gas phase, 298.15 K, machine-learned potential, ±2 kJ/mol)

radical: anion, electron affinity (kJ/mol)
COC(=O)[C]1CCCC(NC(C)=O)C1: COC(=O)[C-]1CCCC(NC(C)=O)C1, 184.1
COC(=O)C1CCCC([N]C(C)=O)C1: COC(=O)C1CCCC([N-]C(C)=O)C1, 278.8
[CH2]C(=O)NC1CCCC(C(=O)OC)C1: [CH2-]C(=O)NC1CCCC(C(=O)OC)C1, 161.7
[C]#Cc1ccc2c(C(=O)OC)c[nH]c2c1: [C-]#Cc1ccc2c(C(=O)OC)c[nH]c2c1, 303.5
C#Cc1ccc2c(c1)[N]C=C2C(=O)OC: C#Cc1ccc2c(C(=O)OC)c[n-]c2c1, 311.2
[C]#CCC(=O)C=CCOC(C)=O: [C-]#CCC(=O)C=CCOC(C)=O, 324.3
C#C[CH]C(=O)C=CCOC(C)=O: C#C[CH-]C(=O)C=CCOC(C)=O, 227.5
C#CCC(=O)C=CCOC([CH2])=O: C#CCC(=O)C=CCOC([CH2-])=O, 208.9
[CH2]C(=O)Oc1cc(C(=O)O)ccn1: [CH2-]C(=O)Oc1cc(C(=O)O)ccn1, 242.9
CC(=O)Oc1cc(C([O])=O)ccn1: CC(=O)Oc1cc(C(=O)[O-])ccn1, 395.7